Acidities, computed (isolated molecules, 298.15 K, ±0.02 eV)

COC(=O)CC(=NO)c1cccs1:

ion formed                 atom  deprotonation enthalpy (eV)
COC(=O)CC(=N[O-])c1cccs1   O     14.985
COC(=O)[CH-]C(=NO)c1cccs1  C     15.182

COC(=O)CC=NO:

ion formed        atom  deprotonation enthalpy (eV)
COC(=O)[CH-]C=NO  C     15.088
COC(=O)CC=N[O-]   O     15.421

COC(CN(C)C)=NO:

ion formed         atom  deprotonation enthalpy (eV)
COC(CN(C)C)=N[O-]  O     15.737

COC(Cc1ccccc1)=NO:

ion formed            atom  deprotonation enthalpy (eV)
COC(Cc1ccccc1)=N[O-]  O     15.636

COCC(C)=NO:

ion formed     atom  deprotonation enthalpy (eV)
COCC(C)=N[O-]  O     15.605

COCC(CC(C)=O)=NO:

ion formed             atom  deprotonation enthalpy (eV)
COCC(CC(C)=O)=N[O-]    O     15.112
COCC([CH-]C(C)=O)=NO   C     15.291
[CH2-]C(=O)CC(COC)=NO  C     15.658